Conformers (computed, isolated molecules, atoms numbered as in the SMILES, hydrogens last, machine-learned potential, ±0.4 kJ/mol)

**COC(=O)COC(=O)OCC1CC1**

| conformer | shape | ΔE (kJ/mol) |
| --- | --- | --- |
| 1 | C1-O2-C3-O4 0°; O2-C3-C5-O6 -176°; C3-C5-O6-C7 73°; C5-O6-C7-O8 5°; O6-C7-O9-C10 -180° | 0.00 |
| 2 | C1-O2-C3-O4 3°; O2-C3-C5-O6 12°; C3-C5-O6-C7 69°; C5-O6-C7-O8 3°; O6-C7-O9-C10 179° | 1.13 |
| 3 | C1-O2-C3-O4 3°; O2-C3-C5-O6 13°; C3-C5-O6-C7 70°; C5-O6-C7-O8 1°; O6-C7-O9-C10 -179° | 2.63 |
| 4 | C1-O2-C3-O4 -1°; O2-C3-C5-O6 -174°; C3-C5-O6-C7 72°; C5-O6-C7-O8 5°; O6-C7-O9-C10 -180° | 3.44 |
| 5 | C1-O2-C3-O4 1°; O2-C3-C5-O6 178°; C3-C5-O6-C7 -73°; C5-O6-C7-O8 -6°; O6-C7-O9-C10 179° | 5.61 |

**COc1ccc(N(C)C)s1**

| conformer | shape | ΔE (kJ/mol) |
| --- | --- | --- |
| 1 | C1-O2-C3-C4 -1°; C5-C6-N7-C8 -5° | 0.00 |
| 2 | C1-O2-C3-C4 174°; C5-C6-N7-C8 -2° | 5.84 |

**COc1cccc(OC(C)=O)n1**

| conformer | shape | ΔE (kJ/mol) |
| --- | --- | --- |
| 1 | C1-O2-C3-C4 178°; C6-C7-O8-C9 -110°; C7-O8-C9-C10 -173° | 0.00 |
| 2 | C1-O2-C3-C4 -179°; C6-C7-O8-C9 53°; C7-O8-C9-C10 -180° | 2.01 |
| 3 | C1-O2-C3-C4 -179°; C6-C7-O8-C9 -129°; C7-O8-C9-C10 18° | 12.23 |
| 4 | C1-O2-C3-C4 -1°; C6-C7-O8-C9 74°; C7-O8-C9-C10 178° | 17.23 |